Geometry and vibrations, computed (isolated molecules, Å, at the energy minimum)

CN(COCN)c1nnno1, C4H9N5O2

20
CN(COCN)c1nnno1 C4H9N5O2
H -2.0307 -1.9774 -1.7667
N 0.3590 0.2510 3.1986
H -0.8650 -2.6460 -0.6026
C 0.8011 -0.6886 -0.8491
O -0.3459 -0.9233 -1.6076
H -2.5225 -0.2921 -0.1422
C 0.9275 1.7911 -0.9879
H 1.9746 1.9743 -1.2297
N 0.7828 0.5972 -0.1716
N 0.5301 1.4795 3.1761
H 0.3639 1.6440 -1.9057
C -1.3466 -1.7341 -0.9594
H -1.4872 -1.0044 0.9394
H 0.9589 -1.4610 -0.0963
N -2.0612 -1.1499 0.1200
H 1.6400 -0.6698 -1.5446
C 0.6451 0.6672 1.1509
O 0.7370 1.8326 1.7654
H 0.5290 2.6519 -0.4616
N 0.4102 -0.3420 1.9745

Vibrational wavenumbers, cm⁻¹: 52, 56, 78, 82, 130, 145, 222, 275, 316, 393, 400, 440, 512, 562, 624, 660, 695, 769, 787, 908, 935, 954, 1012, 1037, 1068, 1103, 1118, 1157, 1164, 1243, 1250, 1307, 1370, 1402, 1417, 1424, 1440, 1458, 1466, 1500, 1508, 1510, 1521, 1680, 1686, 3046, 3053, 3055, 3116, 3126, 3140, 3169, 3515, 3621
Zero-point energy: 417 kJ/mol
Entropy at 298.15 K (vibrations below 60 cm^-1 counted as 60): 439.5 J/(mol K)
Rotational constants (GHz): 1.829, 0.846, 0.655

CN(COCO)[C@@H]1C[C@@H]2N[C@H](C(C)(C)C)S[C@@H]2O[C@@H]1C(N)=O, C14H27N3O4S

49
CN(COCO)[C@@H]1C[C@@H]2N[C@H](C(C)(C)C)S[C@@H]2O[C@@H]1C(N)=O C14H27N3O4S
C 2.0936 -2.0056 1.7596
C -1.2066 -1.9957 -0.0714
C -0.2504 -0.0025 -1.5990
C 0.2849 -1.6910 0.1825
O 1.2966 -4.8307 0.4367
N -2.8510 -2.5848 1.6077
H 1.8671 -4.3384 2.3508
H -0.5714 5.5065 -0.4201
O -1.9797 -0.7991 -0.0352
N 0.6571 -1.9007 1.5787
C 2.2371 -4.3358 1.3209
H 1.4315 4.9807 -1.8180
H -1.3066 -2.4542 -1.0617
H -2.3742 -0.3754 -2.0039
H 0.0919 2.7009 0.8042
C 0.8885 4.1316 -2.2338
H -1.7488 4.2621 -0.0051
H -0.0312 1.1424 -3.2546
H 1.6384 -0.1765 -0.5991
C 0.7387 3.1270 0.0371
H -3.3102 -3.2354 2.2175
H 0.4055 -4.5429 0.6938
H -1.6935 4.9158 -1.6482
H 0.8608 -2.4226 -0.3837
C 0.1253 -0.9236 2.5182
C -1.7379 -0.0130 -1.1912
H 0.6549 0.0388 2.4913
H -3.2388 -1.6768 1.4292
H 2.6207 -1.0876 1.4667
H 1.4973 2.3946 -0.2349
H -1.2880 2.7900 -2.7400
H 3.1196 -4.9634 1.2295
H 1.6115 3.3823 -2.5531
S -2.1429 1.6994 -0.7833
H 0.3309 0.4631 0.3958
H -0.9234 -0.7319 2.3091
H 0.2078 -1.3245 3.5280
H 2.2603 -2.1685 2.8307
C -0.8070 2.3793 -1.8490
H -0.0643 -0.7953 -2.3281
O -1.3391 -4.1398 0.9739
C -0.0625 3.5535 -1.1857
N 0.0511 1.2641 -2.2568
H 1.2421 3.9962 0.4620
O 2.6720 -3.0213 0.9979
H 0.3391 4.4815 -3.1102
C -1.7951 -3.0103 0.8941
C 0.5816 -0.2813 -0.3577
C -1.0838 4.6191 -0.7925

Vibrational wavenumbers, cm⁻¹: 22, 41, 46, 63, 72, 97, 102, 122, 139, 147, 163, 197, 200, 210, 229, 233, 238, 264, 282, 287, 299, 307, 330, 336, 347, 354, 365, 383, 390, 432, 442, 477, 493, 508, 528, 545, 550, 588, 608, 641, 644, 688, 694, 750, 757, 776, 795, 797, 854, 901, 923, 942, 953, 955, 963, 974, 979, 995, 1008, 1045, 1052, 1054, 1060, 1073, 1092, 1110, 1114, 1130, 1131, 1141, 1163, 1178, 1184, 1187, 1209, 1211, 1258, 1269, 1273, 1280, 1295, 1307, 1315, 1329, 1341, 1344, 1348, 1360, 1375, 1383, 1396, 1400, 1417, 1421, 1426, 1429, 1431, 1444, 1458, 1468, 1483, 1486, 1490, 1493, 1497, 1502, 1508, 1514, 1515, 1522, 1529, 1531, 1611, 1755, 2961, 2970, 3011, 3012, 3016, 3017, 3022, 3025, 3029, 3034, 3042, 3075, 3079, 3090, 3097, 3100, 3104, 3108, 3120, 3121, 3123, 3134, 3148, 3564, 3598, 3618, 3741
Zero-point energy: 1117 kJ/mol
Entropy at 298.15 K (vibrations below 60 cm^-1 counted as 60): 656.6 J/(mol K)
Rotational constants (GHz): 0.481, 0.158, 0.138

CN(COCO)[C@@H]1C[C@@H]2N[C@H](C(C)(C)C)S[C@@H]2O[C@H]1C(N)=O, C14H27N3O4S

49
CN(COCO)[C@@H]1C[C@@H]2N[C@H](C(C)(C)C)S[C@@H]2O[C@H]1C(N)=O C14H27N3O4S
H -1.9199 -0.7218 -0.0264
H 3.4966 -2.9917 1.2833
O 0.5222 -2.8531 3.6016
H 2.0428 -1.4774 3.7891
O -0.6065 -1.0201 4.5258
H -2.1683 0.5119 -5.5827
H -2.1327 3.3984 -3.2339
N 1.1261 2.5695 2.3366
H 1.0852 3.1778 3.1334
H -0.2009 2.0365 -5.0027
H 0.2108 2.3090 -3.3048
N -1.0110 -0.3040 -1.8470
C 0.1475 -1.3918 0.0300
H -0.7599 -2.9235 5.1289
H -3.5635 2.3942 -3.5053
H -0.0137 -1.0175 2.1305
O 0.7926 1.1581 0.1682
C 0.7717 -1.0110 1.3740
H 0.3706 0.6976 -4.0251
H 3.7046 -1.2621 1.5777
H 0.0828 -0.3572 4.3803
C 1.2790 1.2507 2.5354
S -1.4030 2.1694 -0.9273
C -2.2364 0.2014 -4.5395
H -2.8677 0.5834 -1.9895
C -0.6271 0.9842 0.1626
H 2.9341 -1.8307 0.0882
C 1.3616 0.4231 1.2525
C -0.2380 1.6029 -4.0031
C 3.0251 -2.0179 1.1568
H 2.4233 0.3547 1.0106
N 1.7152 -2.0483 1.7700
H -2.5367 2.8601 -4.8640
C 0.0080 -2.2490 4.7638
H 0.9253 -1.4029 -0.7375
H 1.0223 2.9235 1.4026
H -3.2845 -0.0017 -4.3150
H -0.2419 -2.4031 0.1118
C -0.9402 -0.4139 -0.3987
O 1.3929 0.7537 3.6498
H -1.0111 1.1175 1.1779
H 0.8037 -2.1452 5.5082
H 2.5350 -3.1191 3.3034
H -0.0680 -0.1442 -2.1877
H -1.6776 -0.7243 -4.4139
C -1.6887 1.3043 -3.6319
C -1.8220 0.8316 -2.1812
C 1.7714 -2.3472 3.1785
C -2.5311 2.5655 -3.8143

Vibrational wavenumbers, cm⁻¹: 26, 31, 52, 58, 66, 77, 104, 118, 135, 158, 165, 175, 204, 217, 220, 244, 254, 261, 270, 279, 287, 301, 313, 329, 364, 376, 379, 388, 402, 410, 445, 454, 479, 498, 509, 551, 561, 572, 612, 626, 643, 656, 687, 698, 733, 795, 844, 870, 879, 890, 935, 948, 952, 957, 963, 967, 972, 989, 1044, 1048, 1054, 1062, 1065, 1087, 1095, 1097, 1104, 1120, 1127, 1137, 1147, 1160, 1168, 1214, 1219, 1223, 1237, 1271, 1277, 1287, 1293, 1300, 1315, 1324, 1331, 1341, 1347, 1357, 1374, 1383, 1397, 1402, 1405, 1406, 1427, 1431, 1437, 1449, 1464, 1474, 1484, 1488, 1491, 1494, 1499, 1500, 1513, 1522, 1524, 1527, 1529, 1540, 1602, 1736, 2946, 2992, 3012, 3026, 3029, 3032, 3034, 3040, 3047, 3051, 3054, 3072, 3074, 3088, 3100, 3102, 3105, 3108, 3117, 3121, 3125, 3128, 3141, 3492, 3589, 3695, 3732
Zero-point energy: 1117 kJ/mol
Entropy at 298.15 K (vibrations below 60 cm^-1 counted as 60): 661.1 J/(mol K)
Rotational constants (GHz): 0.515, 0.139, 0.130

CN(COc1nnno1)[C@@H]1CCC[C@@H]2OC[C@@H](CCO)CC[C@H]2C1, C16H28N4O4

52
CN(COc1nnno1)[C@@H]1CCC[C@@H]2OC[C@@H](CCO)CC[C@H]2C1 C16H28N4O4
H -2.6013 0.3852 -1.4419
C 0.4253 -0.0434 0.1394
H 1.8272 2.1508 2.4413
C -2.3161 4.3166 -2.3258
C 2.1860 -4.0454 -0.3132
H 1.2752 -1.3985 2.6472
H -0.1581 -0.5857 0.8933
O -1.0829 5.0188 -2.2194
H 3.2712 -4.0959 -0.2484
H -3.1084 2.3557 -2.5344
H -1.3917 2.4601 -2.8683
C 1.6557 -0.8643 -0.2771
C 1.5077 1.1505 2.1475
H 2.9362 -1.9223 2.7687
H 0.1751 2.8875 -0.9327
O -2.5865 -2.5257 -0.8858
C -1.8539 0.7662 -0.7428
O -0.2017 2.1921 0.9736
N -2.3389 -2.6478 1.2995
H -2.1530 0.4160 0.2475
C -0.6243 2.8934 -0.1855
H 3.4592 0.4027 1.5655
C -0.4888 0.1596 -1.0758
H -2.7386 2.6159 -0.1412
C 2.6726 0.1764 2.2916
H -2.8029 4.5564 -3.2749
H -2.9446 4.7101 -1.5268
H 3.1148 0.3422 3.2746
H -0.6397 -0.8193 -1.5324
H 1.5923 1.7467 0.0832
H 2.4424 -0.1686 -0.5836
H 0.0336 0.7586 -1.8305
H 1.7843 -5.0490 -0.1808
C 2.2501 -1.8304 0.7629
N 1.6808 -3.1870 0.7441
N -3.6297 -2.3088 0.9929
H 1.4146 -1.4458 -1.1689
C 0.3430 -3.3669 1.0471
H 3.2939 -1.9838 0.4780
H 0.1131 -4.4096 1.2509
H 1.9104 -3.6994 -1.3139
C -2.1763 2.8089 -2.1860
H -0.5493 4.7913 -2.9827
C -1.7690 -2.7576 0.1269
H -0.7802 3.9314 0.1019
N -3.8349 -2.2225 -0.2341
H -0.0019 -2.7255 1.8495
H 0.7164 0.8612 2.8446
C 0.8693 1.2839 0.7726
C 2.2611 -1.2915 2.1896
O -0.5366 -3.0419 -0.1562
C -1.9020 2.2986 -0.7709

Vibrational wavenumbers, cm⁻¹: 27, 30, 40, 57, 64, 69, 77, 112, 119, 143, 151, 176, 187, 202, 221, 239, 258, 264, 269, 278, 301, 322, 330, 336, 364, 371, 406, 419, 427, 439, 469, 492, 505, 514, 536, 561, 606, 633, 660, 674, 748, 777, 781, 783, 798, 812, 832, 862, 889, 906, 916, 927, 945, 973, 992, 1000, 1001, 1007, 1017, 1038, 1043, 1048, 1056, 1085, 1095, 1098, 1110, 1120, 1124, 1138, 1146, 1149, 1154, 1161, 1172, 1182, 1203, 1224, 1231, 1244, 1252, 1270, 1280, 1292, 1303, 1307, 1314, 1333, 1346, 1359, 1362, 1368, 1370, 1374, 1378, 1382, 1389, 1391, 1393, 1400, 1403, 1408, 1411, 1414, 1420, 1434, 1437, 1443, 1466, 1477, 1483, 1491, 1494, 1495, 1496, 1503, 1503, 1511, 1516, 1519, 1530, 1629, 2945, 2998, 3003, 3009, 3011, 3017, 3021, 3022, 3024, 3026, 3032, 3035, 3037, 3041, 3058, 3070, 3074, 3077, 3079, 3084, 3086, 3089, 3090, 3095, 3106, 3126, 3185, 3846
Zero-point energy: 1189 kJ/mol
Entropy at 298.15 K (vibrations below 60 cm^-1 counted as 60): 663.6 J/(mol K)
Rotational constants (GHz): 0.306, 0.174, 0.130